**Computed reaction energies (isolated molecules, 298.15 K, from a machine-learned potential, ±3 kJ/mol)**

reaction,type,reaction enthalpy (kJ/mol),Gibbs energy of reaction (kJ/mol)
NC1([N+](=O)[O-])CC1Br + ClCl -> NC1([N+](=O)[O-])CC1(Cl)Br + Cl,chlorination of a saturated carbon,-87.4,-84.4
NC1([N+](=O)[O-])CC1Br + ClCl -> NC1([N+](=O)[O-])C(Cl)C1Br + Cl,chlorination of a saturated carbon,-95.0,-92.9
NC1([N+](=O)[O-])CC1Br + [H][H] -> NC(CCBr)[N+](=O)[O-],opening of the three-membered ring with hydrogen,-167.5,-135.0
NC1([N+](=O)[O-])CC1Br + [H][H] -> CC(Br)C(N)[N+](=O)[O-],opening of the three-membered ring with hydrogen,-172.5,-138.9
NC1([N+](=O)[O-])CC1Br + N -> NC1CC1(N)[N+](=O)[O-] + Br,exchange of bromine for amino,7.1,9.7
NC1([N+](=O)[O-])CC1Br + Cl -> NC1([N+](=O)[O-])CC1Cl + Br,exchange of bromine for chlorine,14.8,15.2
NC1([N+](=O)[O-])CC1Br -> NC1([N+](=O)[O-])C=C1 + Br,loss of hydrogen bromide,152.7,105.2
NC1([N+](=O)[O-])CC1Br + 3 [H][H] -> NC1(N)CC1Br + 2 O,reduction of the nitro group with hydrogen,-440.6,-427.2
CCc1csc(CN)n1 + C -> CCc1csc(C)n1 + CN,exchange of groups with methane,16.9,7.1
CCc1csc(CN)n1 + ClCl -> CCc1nc(CN)sc1Cl + Cl,chlorination of the aromatic ring,-105.1,-103.1
CCc1csc(CN)n1 + O[N+](=O)[O-] -> CCc1nc(CN)sc1[N+](=O)[O-] + O,nitration of the aromatic ring with nitric acid,-104.8,-98.0
CCc1csc(CN)n1 + ClCl -> CCc1csc(C(N)Cl)n1 + Cl,chlorination of a saturated carbon,-138.4,-134.3
CCc1csc(CN)n1 + ClCl -> NCc1nc(CCCl)cs1 + Cl,chlorination of a saturated carbon,-120.5,-117.6
O=CCS(=O)(=O)NCO + OO -> O=C(O)CS(=O)(=O)NCO + O,oxidation of the C(=O)-H group with hydrogen peroxide,-369.0,-363.3
O=CCS(=O)(=O)NCO + C#N -> N#CC(O)CS(=O)(=O)NCO,addition of hydrogen cyanide to the carbonyl group,-63.5,-13.8
O=CCS(=O)(=O)NCO + C -> C=O + CCS(=O)(=O)NCO,exchange of groups with methane,26.0,19.0
O=CCS(=O)(=O)NCO + C -> CC=O + CS(=O)(=O)NCO,exchange of groups with methane,-3.8,-15.0
O=CCS(=O)(=O)NCO + CN -> CN=CCS(=O)(=O)NCO + O,imine formation with methylamine,-38.7,-32.0
O=CCS(=O)(=O)NCO + ClCl -> O=CC(Cl)S(=O)(=O)NCO + Cl,chlorination of a saturated carbon,-91.4,-92.0
O=CCS(=O)(=O)NCO + [H][H] -> O=S(=O)(CCO)NCO,hydrogenation of the C=O bond,-89.3,-52.9
O=CCS(=O)(=O)NCO + ClCl -> O=CCS(=O)(=O)NC(O)Cl + Cl,chlorination of a saturated carbon,-124.3,-122.2
C=CC(O)C(O)CN + BrBr -> NCC(O)C(O)C(Br)CBr,addition of bromine to the C=C bond,-117.9,-71.1
C=CC(O)C(O)CN + Br -> NCC(O)C(O)CCBr,addition of hydrogen bromide to the C=C bond,-75.9,-30.6
C=CC(O)C(O)CN + ClCl -> C=CC(O)C(O)C(N)Cl + Cl,chlorination of a saturated carbon,-138.0,-136.2
C=CC(O)C(O)CN + Cl -> CC(Cl)C(O)C(O)CN,addition of hydrogen chloride to the C=C bond,-74.6,-28.8
C=CC(O)C(O)CN + [H][H] -> CCC(O)C(O)CN,hydrogenation of the C=C bond,-128.9,-93.1
C=CC(O)C(O)CN + Br -> CC(Br)C(O)C(O)CN,addition of hydrogen bromide to the C=C bond,-85.5,-40.3
C=CC(O)C(O)CN + C -> C=CC(O)CO + CCN,exchange of groups with methane,38.6,26.0
C=CC(O)C(O)CN -> C=CC=C(O)CN + O,loss of water,11.5,-36.9